Computed geometry (isolated molecules, Å, at the energy minimum):

38
C17H19NS
N 3.54 -1.61 -3.31
C -2.35 0.94 1.63
H -3.18 0.22 1.56
H 0.28 1.91 1.54
H 4.71 -0.47 -2.04
S 0.38 2.02 -0.77
C 2.68 0.17 -1.92
H 0.41 0.69 3.53
H -1.59 0.44 4.97
C 1.00 -0.12 1.16
H -0.45 -1.69 1.87
C -0.23 -0.62 1.95
C 3.70 -0.61 -2.39
C -1.11 0.29 1.05
H 0.21 -0.97 4.03
C 1.37 -0.03 -2.39
H -1.50 2.19 3.17
H -1.86 1.03 -2.18
H 1.20 -0.74 0.29
H 1.93 0.05 1.71
H -3.14 1.67 3.49
H -0.21 -2.09 -4.63
C -1.00 0.44 -2.50
C -1.18 -0.57 -3.47
C -2.18 1.34 3.09
H -2.16 -0.76 -3.88
H -2.29 -0.69 3.82
C 2.32 -1.80 -3.76
H -2.63 1.80 1.02
C 1.18 -1.05 -3.35
C 0.16 1.12 0.79
C -1.62 0.18 3.91
C 0.23 0.71 -1.96
H 2.19 -2.59 -4.49
C -0.23 -0.19 3.41
H -1.35 -0.25 0.13
H 2.88 0.95 -1.19
C -0.10 -1.31 -3.89
SMILES: c1cc(S[C@@H]2C[C@H]3CCCC[C@H]32)c2ccncc2c1